Molecules in contact, calculated (isolated molecules, best geometry found, against the relaxed molecules far apart, ±0.1 kcal/mol)

{"pair": "C#CCC[SiH2]N with C (methane)", "energy_gained_on_contact_kcal_per_mol": 1.5, "closest_contact": "H···H 2.52 Å"}
{"pair": "C1CCOC1 (tetrahydrofuran) with CC(C)(C)C (neopentane)", "energy_gained_on_contact_kcal_per_mol": 3.1, "closest_contact": "H···H 2.45 Å"}
{"pair": "CCl (chloromethane) with C=CC=O (acrolein)", "energy_gained_on_contact_kcal_per_mol": 3.5, "closest_contact": "H···O 2.34 Å"}
{"pair": "S=CC[C@@H]1CO1 with S (hydrogen sulfide)", "energy_gained_on_contact_kcal_per_mol": 3.6, "closest_contact": "O···H 2.16 Å"}
{"pair": "[SiH3]OCCCl with COC=O (methyl formate)", "energy_gained_on_contact_kcal_per_mol": 4.4, "closest_contact": "H···O 2.32 Å"}
{"pair": "CO[C@@](C)(O)Cl with C=C (ethylene)", "energy_gained_on_contact_kcal_per_mol": 4.4, "closest_contact": "H···C 2.40 Å"}
{"pair": "N#CCC(=O)O with ClC(Cl)Cl (chloroform)", "energy_gained_on_contact_kcal_per_mol": 5.8, "closest_contact": "O···H 2.45 Å"}
{"pair": "C#C/C=N/N with COC (dimethyl ether)", "energy_gained_on_contact_kcal_per_mol": 6.4, "closest_contact": "H···O 2.00 Å"}
{"pair": "N#C/C=C/CS with CC=O (acetaldehyde)", "energy_gained_on_contact_kcal_per_mol": 6.5, "closest_contact": "H···O 2.26 Å"}
{"pair": "NC/C=N/O with CNC (dimethylamine)", "energy_gained_on_contact_kcal_per_mol": 10.1, "closest_contact": "H···N 1.79 Å"}
{"pair": "C[C@@H]1CCN=N1 with F (hydrogen fluoride)", "energy_gained_on_contact_kcal_per_mol": 11.1, "closest_contact": "N···H 1.73 Å"}
{"pair": "O=S(=O)(O)CBr with O=c1cc[nH]c(=O)[nH]1 (uracil)", "energy_gained_on_contact_kcal_per_mol": 20.6, "closest_contact": "H···O 1.54 Å"}